Electron affinities of radicals, calculated (isolated molecules, 298.15 K, machine-learned potential, ±0.02 eV)

| radical | anion | electron affinity (eV) |
| --- | --- | --- |
| [CH2]C(=O)C=CCc1ccccc1 | [CH2-]C(=O)C=CCc1ccccc1 | 2.117 |